Geometry and vibrations of CCO[C@H]1[C@@H]2CNC[C@H](NC(C)=O)[C@@H]21, C10H18N2O2, computed (gas phase, Å, at the energy minimum):

Harmonic vibrations (cm^-1): 45, 49, 66, 75, 87, 100, 118, 180, 233, 240, 259, 270, 333, 378, 393, 431, 457, 471, 515, 540, 610, 627, 668, 720, 799, 826, 858, 874, 896, 907, 932, 971, 992, 1016, 1024, 1042, 1059, 1075, 1084, 1097, 1110, 1117, 1152, 1169, 1182, 1190, 1194, 1224, 1247, 1257, 1288, 1309, 1324, 1336, 1352, 1360, 1380, 1402, 1405, 1426, 1433, 1477, 1480, 1492, 1493, 1500, 1504, 1510, 1514, 1537, 1538, 1738, 2955, 2972, 2985, 3047, 3049, 3054, 3072, 3092, 3095, 3104, 3130, 3133, 3134, 3151, 3176, 3184, 3551, 3616
Zero-point energy: 7.654 eV
Entropy at 298.15 K (vibrations below 60 cm^-1 counted as 60): 507.7 J/(mol K)
Rotational constants (GHz): 0.768, 0.621, 0.393

32
CCO[C@H]1[C@@H]2CNC[C@H](NC(C)=O)[C@@H]21
H -2.7012 2.6877 -0.2470
C -1.5878 2.1396 1.3655
H 0.0708 1.4252 2.6275
H 0.0962 -2.6112 0.6039
C 0.5726 0.9515 0.5181
H -0.2952 3.4894 -0.3781
H 0.6021 -1.8502 -3.8625
H 0.0058 -2.5505 -2.3642
H 0.7977 -3.4727 2.8410
C 0.0017 -1.6514 -2.9789
C -0.7461 2.5959 -0.8306
H -1.1701 0.3204 -1.8393
H 2.2926 -2.5383 2.7315
H -1.0204 -1.4259 -3.2749
C 0.2952 1.4894 -0.8811
H 2.0016 -3.8704 1.6068
H 1.6150 0.8585 0.7879
N -1.8911 2.1130 -0.0658
C 0.8692 -2.0995 1.1904
C 1.5295 -3.0549 2.1525
H -1.0659 2.8468 -1.8414
H -1.3775 3.1643 1.7043
H -1.1492 -0.4523 0.5242
H 1.5927 -1.6756 0.4880
H -2.4553 1.7741 1.9160
H 1.2274 1.8763 -1.2890
O 0.2684 -1.0553 1.9470
N -0.1749 0.4660 -1.7996
C -0.3134 -0.1000 1.1242
C -0.3833 1.2818 1.6568
C 0.6497 -0.5364 -2.1953
O 1.8430 -0.5354 -1.9382